# Bond strengths, computed (gas phase, 298.15 K, machine-learned potential, ±2 kJ/mol)

## COC(=O)C1CCNCC(CO)C(Br)C1

bond	radicals formed	bond dissociation enthalpy (kJ/mol)
C-O	methyl radical, [CH3] + [O]C(=O)C1CCNCC(CO)C(Br)C1	364
C-O	methoxy radical, C[O] + O=[C]C1CCNCC(CO)C(Br)C1	421
C-C	CO[C]=O + OCC1CNCC[CH]CC1Br	373
C-C	COC(=O)C1CCNC[CH]C(Br)C1 + [CH2]O	340
C-O	[CH2]C1CNCCC(C(=O)OC)CC1Br + hydroxyl radical, [OH]	395
C-Br	COC(=O)C1C[CH]C(CO)CNCC1 + bromine atom, [Br]	278
C-H	[CH2]OC(=O)C1CCNCC(CO)C(Br)C1 + hydrogen atom, [H]	420
C-H	COC(=O)[C]1CCNCC(CO)C(Br)C1 + hydrogen atom, [H]	379
C-H	COC(=O)C1[CH]CNCC(CO)C(Br)C1 + hydrogen atom, [H]	407
C-H	COC(=O)C1C[CH]NCC(CO)C(Br)C1 + hydrogen atom, [H]	382
N-H	COC(=O)C1CC[N]CC(CO)C(Br)C1 + hydrogen atom, [H]	391
C-H	COC(=O)C1CCN[CH]C(CO)C(Br)C1 + hydrogen atom, [H]	390
C-H	COC(=O)C1CCNC[C](CO)C(Br)C1 + hydrogen atom, [H]	386
C-H	COC(=O)C1CCNCC([CH]O)C(Br)C1 + hydrogen atom, [H]	394
O-H	COC(=O)C1CCNCC(C[O])C(Br)C1 + hydrogen atom, [H]	442
C-H	COC(=O)C1CCNCC(CO)[C](Br)C1 + hydrogen atom, [H]	403
C-H	COC(=O)C1[CH]C(Br)C(CO)CNCC1 + hydrogen atom, [H]	391

## COC(=O)C1CCSC1

bond	radicals formed	bond dissociation enthalpy (kJ/mol)
C-O	methyl radical, [CH3] + [O]C(=O)C1CCSC1	368
C-O	methoxy radical, C[O] + O=[C]C1CCSC1	421
C-C	CO[C]=O + [CH]1CCSC1	383
C-H	[CH2]OC(=O)C1CCSC1 + hydrogen atom, [H]	417
C-H	COC(=O)[C]1CCSC1 + hydrogen atom, [H]	380
C-H	COC(=O)C1[CH]CSC1 + hydrogen atom, [H]	416
C-H	COC(=O)C1C[CH]SC1 + hydrogen atom, [H]	384
C-H	COC(=O)C1[CH]SCC1 + hydrogen atom, [H]	379

## COC(=O)C1CNCC(C)C1

bond	radicals formed	bond dissociation enthalpy (kJ/mol)
C-O	methyl radical, [CH3] + CC1CNCC(C([O])=O)C1	364
C-O	methoxy radical, C[O] + CC1CNCC([C]=O)C1	419
C-C	CO[C]=O + CC1C[CH]CNC1	392
C-C	COC(=O)C1C[CH]CNC1 + methyl radical, [CH3]	378
C-H	[CH2]OC(=O)C1CNCC(C)C1 + hydrogen atom, [H]	416
C-H	COC(=O)[C]1CNCC(C)C1 + hydrogen atom, [H]	391
C-H	COC(=O)C1[CH]NCC(C)C1 + hydrogen atom, [H]	385
N-H	COC(=O)C1C[N]CC(C)C1 + hydrogen atom, [H]	400
C-H	COC(=O)C1CN[CH]C(C)C1 + hydrogen atom, [H]	386
C-H	COC(=O)C1CNC[C](C)C1 + hydrogen atom, [H]	413
C-H	[CH2]C1CNCC(C(=O)OC)C1 + hydrogen atom, [H]	425
C-H	COC(=O)C1[CH]C(C)CNC1 + hydrogen atom, [H]	414

## COC(=O)C1CNCC1C=NO

bond	radicals formed	bond dissociation enthalpy (kJ/mol)
C-O	methyl radical, [CH3] + [O]C(=O)C1CNCC1C=NO	370
C-O	methoxy radical, C[O] + O=[C]C1CNCC1C=NO	425
C-C	CO[C]=O + ON=CC1[CH]CNC1	385
C-C	COC(=O)C1[CH]CNC1 + [CH]=NO	402
N-O	COC(=O)C1CNCC1C=[N] + hydroxyl radical, [OH]	259
C-H	[CH2]OC(=O)C1CNCC1C=NO + hydrogen atom, [H]	422
C-H	COC(=O)[C]1CNCC1C=NO + hydrogen atom, [H]	385
C-H	COC(=O)C1[CH]NCC1C=NO + hydrogen atom, [H]	382
N-H	COC(=O)C1C[N]CC1C=NO + hydrogen atom, [H]	389
C-H	COC(=O)C1CN[CH]C1C=NO + hydrogen atom, [H]	383
C-H	COC(=O)C1CNC[C]1C=NO + hydrogen atom, [H]	354
C-H	COC(=O)C1CNCC1[C]=NO + hydrogen atom, [H]	439
O-H	COC(=O)C1CNCC1C=N[O] + hydrogen atom, [H]	352

## COC(=O)C1CNCCC2CCCC21

bond	radicals formed	bond dissociation enthalpy (kJ/mol)
C-O	methyl radical, [CH3] + [O]C(=O)C1CNCCC2CCCC21	361
C-O	methoxy radical, C[O] + O=[C]C1CNCCC2CCCC12	416
C-C	CO[C]=O + [CH]1CNCCC2CCCC12	378
C-H	[CH2]OC(=O)C1CNCCC2CCCC21 + hydrogen atom, [H]	415
C-H	COC(=O)[C]1CNCCC2CCCC12 + hydrogen atom, [H]	380
C-H	COC(=O)C1[CH]NCCC2CCCC21 + hydrogen atom, [H]	381
N-H	COC(=O)C1C[N]CCC2CCCC21 + hydrogen atom, [H]	398
C-H	COC(=O)C1CN[CH]CC2CCCC21 + hydrogen atom, [H]	378
C-H	COC(=O)C1CNC[CH]C2CCCC21 + hydrogen atom, [H]	408
C-H	COC(=O)C1CNCC[C]2CCCC21 + hydrogen atom, [H]	391
C-H	COC(=O)C1CNCCC2[CH]CCC21 + hydrogen atom, [H]	406
C-H	COC(=O)C1CNCCC2C[CH]CC21 + hydrogen atom, [H]	405
C-H	COC(=O)C1CNCCC2CC[CH]C21 + hydrogen atom, [H]	405
C-H	COC(=O)C1CNCCC2CCC[C]21 + hydrogen atom, [H]	389

## COC(=O)C1CNNC1OCC(=O)c1cccnc1

bond	radicals formed	bond dissociation enthalpy (kJ/mol)
C-O	methyl radical, [CH3] + [O]C(=O)C1CNNC1OCC(=O)c1cccnc1	364
C-O	methoxy radical, C[O] + O=[C]C1CNNC1OCC(=O)c1cccnc1	415
C-C	CO[C]=O + O=C(COC1[CH]CNN1)c1cccnc1	383
C-O	COC(=O)C1[CH]NNC1 + [O]CC(=O)c1cccnc1	367
C-O	COC(=O)C1CNNC1[O] + [CH2]C(=O)c1cccnc1	331
C-C	[CH2]OC1NNCC1C(=O)OC + O=[C]c1cccnc1	340
C-C	COC(=O)C1CNNC1OC[C]=O + [c]1cccnc1	410
C-H	[CH2]OC(=O)C1CNNC1OCC(=O)c1cccnc1 + hydrogen atom, [H]	423
C-H	COC(=O)[C]1CNNC1OCC(=O)c1cccnc1 + hydrogen atom, [H]	389
C-H	COC(=O)C1[CH]NNC1OCC(=O)c1cccnc1 + hydrogen atom, [H]	391
N-H	COC(=O)C1C[N]NC1OCC(=O)c1cccnc1 + hydrogen atom, [H]	327
N-H	COC(=O)C1CN[N]C1OCC(=O)c1cccnc1 + hydrogen atom, [H]	326
C-H	COC(=O)C1CNN[C]1OCC(=O)c1cccnc1 + hydrogen atom, [H]	407
C-H	COC(=O)C1CNNC1O[CH]C(=O)c1cccnc1 + hydrogen atom, [H]	361
C-H	COC(=O)C1CNNC1OCC(=O)c1[c]ccnc1 + hydrogen atom, [H]	470
C-H	COC(=O)C1CNNC1OCC(=O)c1c[c]cnc1 + hydrogen atom, [H]	474
C-H	COC(=O)C1CNNC1OCC(=O)c1cc[c]nc1 + hydrogen atom, [H]	442
C-H	COC(=O)C1CNNC1OCC(=O)c1[c]nccc1 + hydrogen atom, [H]	453